Isomers, computed (gas phase, 298.15 K)

C5H11FNP (±0.18 kcal/mol):

isomer: ΔH relative to the lowest isomer listed (kcal/mol)
CP(C)C/N=C\CF: 3.1
CP(C)C/N=C/CF: 0.0

C9H8N2O2S (±0.6 kcal/mol):

CSc1ccc2c([N+](=O)[O-])c[nH]c2c1: 74.0
CS(=O)(=O)c1cnc2ncccc2c1: 25.4
O=C(O)Cc1cc(-c2cccs2)[nH]n1: 14.2
CC(=O)Oc1nc2ccc(S)cc2[nH]1: 0.0

C9H13NO3 (±0.6 kcal/mol):

C#CC[C@H](CO)C(=O)NCC(C)=O: 37.8
CC(=O)O/C=N/C(=O)CC1CCC1: 24.4
CO[C@H]1C(=O)NC(=O)[C@@H]1C1CCC1: 16.2
CC(=O)N[C@H]1C[C@H](C2CC2)C(=O)O1: 6.9
C=CN1CC[C@H](C(=O)OC)CC1=O: 5.2
C=CN1CC[C@H](OC(C)=O)CC1=O: 0.0

C15H21BrN4O2 (±0.9 kcal/mol):

O=C([C@H]1CC[C@@]2(Br)CNC[C@H]2C1)[C@H]1CNCCc2nonc21: 23.7
CN(C)[C@](C#N)(Oc1ccccc1)[C@]1(N)C[C@H](CO)[C@@H](Br)N1: 0.0

C12H18F5NO (±0.3 kcal/mol):

FC(F)N1CC[C@]2(OC(F)(F)F)CCCCCC[C@H]12: 2.3
FC(F)N1CC[C@]2(OC(F)(F)F)CCCCCC[C@@H]12: 0.0

C3H6ClNO2S (±0.4 kcal/mol):

CS(=O)(=O)[C@H]1C[N@]1Cl: 39.5
CS(=O)(=O)[N@]1C[C@@H]1Cl: 13.2
CS(=O)(=O)C(=N)CCl: 0.0

C12H18S (±0.2 kcal/mol):

C=C[C@H](C#CC)S/C=C\C(C)(C)C: 2.2
C=C[C@H](C#CC)S/C=C/C(C)(C)C: 0.0

C8H6N2OS (±0.5 kcal/mol):

C(=N\c1ccsn1)/c1ccco1: 34.0
O=Cc1ccc2nc(S)[nH]c2c1: 0.0